Vibrations (computed, isolated molecules, harmonic)

C=CC(C=C)N/C=C\c1ccncc1, C12H14N2:

Harmonic vibrations (cm^-1): 28, 37, 61, 93, 114, 119, 195, 213, 256, 296, 314, 371, 389, 428, 478, 512, 567, 570, 644, 660, 675, 690, 737, 752, 771, 828, 861, 894, 908, 950, 958, 964, 983, 991, 1002, 1010, 1022, 1027, 1040, 1090, 1108, 1116, 1137, 1196, 1227, 1246, 1267, 1289, 1316, 1322, 1335, 1350, 1361, 1438, 1440, 1453, 1456, 1495, 1536, 1590, 1643, 1687, 1690, 1700, 3010, 3148, 3152, 3158, 3168, 3168, 3170, 3171, 3191, 3195, 3198, 3243, 3245, 3564
Zero-point energy: 146.8 kcal/mol
Entropy at 298.15 K (vibrations below 60 cm^-1 counted as 60): 482.1 J/(mol K)
Rotational constants (GHz): 1.331, 0.345, 0.319

C#CCCOC(=O)CF, C6H7FO2:

Harmonic vibrations (cm^-1): 56, 59, 76, 97, 158, 221, 313, 340, 358, 432, 546, 591, 652, 664, 698, 789, 913, 971, 1023, 1047, 1075, 1103, 1145, 1238, 1266, 1277, 1318, 1340, 1418, 1441, 1490, 1492, 1503, 1835, 2181, 3059, 3070, 3097, 3108, 3125, 3163, 3464
Zero-point energy: 76.1 kcal/mol
Entropy at 298.15 K (vibrations below 60 cm^-1 counted as 60): 411.8 J/(mol K)
Rotational constants (GHz): 6.188, 0.624, 0.598

C/C(=N/C1CCCCC1)c1[nH]ccc1C(F)(F)F, C13H17F3N2:

Harmonic vibrations (cm^-1): 18, 37, 51, 61, 88, 121, 128, 145, 166, 210, 226, 235, 274, 321, 361, 379, 384, 417, 441, 455, 469, 510, 530, 550, 569, 596, 645, 654, 659, 720, 750, 760, 799, 815, 860, 870, 906, 912, 918, 945, 962, 1004, 1031, 1050, 1052, 1071, 1091, 1097, 1113, 1122, 1129, 1156, 1166, 1177, 1190, 1212, 1242, 1275, 1289, 1292, 1314, 1337, 1350, 1372, 1374, 1385, 1388, 1389, 1404, 1414, 1451, 1479, 1486, 1489, 1491, 1493, 1497, 1498, 1511, 1521, 1618, 1699, 2982, 3013, 3018, 3020, 3025, 3034, 3043, 3062, 3076, 3078, 3081, 3088, 3112, 3157, 3264, 3282, 3667
Zero-point energy: 181.0 kcal/mol
Entropy at 298.15 K (vibrations below 60 cm^-1 counted as 60): 548.7 J/(mol K)
Rotational constants (GHz): 0.708, 0.244, 0.235

O=C(NC1CCNCC1)[C@@H]1CNCC[C@@H]2CCO[C@@H]21, C14H25N3O2:

Harmonic vibrations (cm^-1): 22, 32, 58, 81, 109, 117, 121, 145, 181, 206, 222, 233, 242, 278, 320, 332, 347, 377, 388, 413, 426, 478, 489, 526, 586, 605, 667, 682, 704, 752, 758, 781, 797, 814, 817, 838, 844, 884, 903, 908, 918, 940, 950, 963, 975, 996, 1017, 1020, 1030, 1034, 1055, 1063, 1096, 1100, 1118, 1133, 1137, 1139, 1176, 1187, 1194, 1194, 1216, 1219, 1239, 1257, 1258, 1272, 1286, 1289, 1309, 1322, 1328, 1330, 1330, 1340, 1360, 1364, 1366, 1372, 1382, 1387, 1399, 1403, 1407, 1410, 1418, 1426, 1481, 1485, 1493, 1498, 1500, 1503, 1506, 1508, 1511, 1527, 1539, 1597, 1721, 2950, 2975, 3016, 3018, 3021, 3037, 3038, 3038, 3047, 3054, 3056, 3065, 3068, 3072, 3085, 3086, 3088, 3090, 3100, 3103, 3104, 3119, 3504, 3542, 3572
Zero-point energy: 249.2 kcal/mol
Entropy at 298.15 K (vibrations below 60 cm^-1 counted as 60): 558.6 J/(mol K)
Rotational constants (GHz): 0.821, 0.189, 0.170

O=C(NC1CCNCC1)[C@@H]1CNCC[C@@H]2CCO[C@H]21, C14H25N3O2:

Harmonic vibrations (cm^-1): 22, 30, 43, 61, 73, 94, 129, 146, 198, 219, 236, 240, 273, 298, 325, 336, 349, 365, 405, 438, 451, 469, 486, 508, 565, 583, 598, 625, 664, 691, 726, 754, 792, 816, 828, 851, 859, 884, 907, 918, 936, 947, 949, 957, 975, 988, 1001, 1009, 1031, 1046, 1061, 1087, 1108, 1119, 1131, 1134, 1140, 1159, 1174, 1186, 1195, 1200, 1204, 1215, 1242, 1248, 1259, 1266, 1277, 1288, 1302, 1312, 1326, 1334, 1344, 1357, 1359, 1365, 1372, 1380, 1387, 1390, 1391, 1397, 1404, 1408, 1414, 1429, 1476, 1479, 1485, 1491, 1493, 1494, 1496, 1499, 1500, 1502, 1536, 1566, 1730, 2979, 3005, 3008, 3011, 3018, 3020, 3022, 3028, 3031, 3037, 3048, 3050, 3057, 3057, 3075, 3077, 3086, 3092, 3093, 3094, 3100, 3117, 3504, 3563, 3569
Zero-point energy: 248.7 kcal/mol
Entropy at 298.15 K (vibrations below 60 cm^-1 counted as 60): 563.4 J/(mol K)
Rotational constants (GHz): 0.690, 0.203, 0.179

O=C(NC1CCNCC1)[C@@H]1CNCC[C@H]2CCO[C@H]21, C14H25N3O2:

Harmonic vibrations (cm^-1): 6, 39, 45, 65, 85, 124, 132, 168, 221, 236, 242, 257, 275, 288, 338, 352, 386, 397, 416, 424, 451, 478, 491, 511, 540, 586, 635, 656, 670, 717, 726, 776, 801, 819, 833, 853, 868, 882, 896, 900, 919, 929, 955, 977, 988, 1005, 1019, 1023, 1034, 1062, 1065, 1073, 1080, 1096, 1108, 1131, 1137, 1162, 1168, 1190, 1194, 1200, 1211, 1222, 1238, 1249, 1258, 1268, 1278, 1291, 1306, 1317, 1320, 1336, 1336, 1351, 1355, 1364, 1373, 1378, 1379, 1390, 1394, 1401, 1410, 1424, 1433, 1436, 1471, 1484, 1486, 1489, 1490, 1498, 1507, 1510, 1512, 1518, 1524, 1549, 1728, 2900, 2945, 2956, 2992, 2992, 3009, 3026, 3028, 3047, 3049, 3050, 3058, 3075, 3076, 3084, 3087, 3095, 3097, 3101, 3107, 3111, 3120, 3530, 3536, 3646
Zero-point energy: 249.2 kcal/mol
Entropy at 298.15 K (vibrations below 60 cm^-1 counted as 60): 552.0 J/(mol K)
Rotational constants (GHz): 0.886, 0.210, 0.201